Heats of reaction, computed (gas phase, 298.15 K, from a machine-learned potential, ±0.03 eV):

reaction	type	ΔH (eV)
CN(C)C(F)CC(=O)O + CO (methanol) ⇌ COC(=O)CC(F)N(C)C + O (water)	esterification with methanol	-0.208
COC(=O)CC(F)OC + ClCl (chlorine) ⇌ COC(=O)CC(F)OCCl + Cl (hydrogen chloride)	chlorination of a saturated carbon	-1.308
COC(=O)CC(F)S + ClCl (chlorine) ⇌ COC(=O)C(Cl)C(F)S + Cl (hydrogen chloride)	chlorination of a saturated carbon	-1.043
COC(F)CC(C)=O + C (methane) ⇌ CC=O (acetaldehyde) + CCC(F)OC	exchange of groups with methane	0.366